**Calculated reaction energies (gas phase, 298.15 K, ±0.6 to 1.1 kcal/mol)**

| reaction | type | ΔH (kcal/mol) | ΔG (kcal/mol) |
| --- | --- | --- | --- |
| CNCc1nnon1 + ClCl → ClCNCc1nnon1 + Cl | chlorination of a saturated carbon | -32.6 | -32.0 |
| CNCc1nnon1 + ClCl → CNC(Cl)c1nnon1 + Cl | chlorination of a saturated carbon | -31.6 | -31.0 |
| CNCc1nnon1 + C → CNC + Cc1nnon1 | exchange of groups with methane | 2.9 | 0.8 |
| CNN(CC(N)=O)c1nnon1 + C → CC(N)=O + CNN(C)c1nnon1 | exchange of groups with methane | 4.6 | 1.1 |
| CNN(CC(N)=O)c1nnon1 + C → CCN(NC)c1nnon1 + NC=O | exchange of groups with methane | 8.0 | 5.7 |
| CNN(CC(N)=O)c1nnon1 + ClCl → CNN(c1nnon1)C(Cl)C(N)=O + Cl | chlorination of a saturated carbon | -26.5 | -25.4 |
| CNN(CC(N)=O)c1nnon1 + O → CNN(CC(=O)O)c1nnon1 + N | hydrolysis of the C(=O)-N bond | 1.4 | 1.9 |
| CNNc1nnc(C(CCl)S(C)(=O)=O)nc1Br + O → CNNc1nnc(C(CO)S(C)(=O)=O)nc1Br + Cl | exchange of chlorine for hydroxyl | 4.3 | 5.1 |
| CNNc1nnc(C(CCl)S(C)(=O)=O)nc1Br + C → CNNc1nnc(C)nc1Br + CS(=O)(=O)CCCl | exchange of groups with methane | 2.6 | -0.9 |
| CNNc1nnc(C(CCl)S(C)(=O)=O)nc1Br → C=C(c1nnc(NNC)c(Br)n1)S(C)(=O)=O + Cl | loss of hydrogen chloride | 14.5 | 3.8 |
| CNNc1nnc(C(CCl)S(C)(=O)=O)nc1Br + Cl → CNNc1nnc(C(CCl)S(C)(=O)=O)nc1Cl + Br | exchange of bromine for chlorine | 0.8 | 0.7 |
| CNS(=O)(=O)C1CCC(CO)C1 + ClCl → CNS(=O)(=O)C1CC(Cl)C(CO)C1 + Cl | chlorination of a saturated carbon | -30.1 | -31.3 |
| CNS(=O)(=O)C1CCC(CO)C1 → C=C1CCC(S(=O)(=O)NC)C1 + O | loss of water | 9.3 | -4.1 |
| CNS(=O)(=O)C1CCC(CO)C1 + C → CNS(=O)(=O)C1CCC(C)C1 + CO | exchange of groups with methane | 7.3 | 3.1 |
| CNS(=O)(=O)C1CCC(CO)C1 → CNS(=O)(=O)C1CCC(C=O)C1 + [H][H] | loss of hydrogen from the alcohol | 17.5 | 8.2 |
| CNS(=O)(=O)C1Cc2ccc(C(C)=O)cc2O1 + CO → CNS(=O)(=O)C1Cc2ccc(C(C)(O)OC)cc2O1 | addition of methanol to the carbonyl group | -7.1 | 6.3 |
| CNS(=O)(=O)C1Cc2ccc(C(C)=O)cc2O1 + O → CNS(=O)(=O)C1Cc2ccc(C(C)(O)O)cc2O1 | hydration of the carbonyl group | -2.9 | 9.0 |
| CNS(=O)(=O)C1Cc2ccc(C(C)=O)cc2O1 + [H][H] → CNS(=O)(=O)C1Cc2ccc(C(C)O)cc2O1 | hydrogenation of the C=O bond | -12.0 | -3.2 |
| CNS(=O)(=O)C1Cc2ccc(C(C)=O)cc2O1 + ClCl → CC(=O)c1ccc2c(c1)OC(S(=O)(=O)NCCl)C2 + Cl | chlorination of a saturated carbon | -28.0 | -27.2 |
| CNS(=O)(=O)c1c(F)c(CCl)c2c(S)nc(N)nc2c1Cl + C → CCl + CNS(=O)(=O)c1c(F)c(C)c2c(S)nc(N)nc2c1Cl | exchange of groups with methane | 0.7 | -0.9 |
| CNS(=O)(=O)c1c(F)c(CCl)c2c(S)nc(N)nc2c1Cl + ClCl → Nc1nc(S)c2c(CCl)c(F)c(S(=O)(=O)NCCl)c(Cl)c2n1 + Cl | chlorination of a saturated carbon | -30.0 | -28.6 |
| CNS(=O)(=O)c1c(F)c(CCl)c2c(S)nc(N)nc2c1Cl + ClCl → CNS(=O)(=O)c1c(F)c(C(Cl)Cl)c2c(S)nc(N)nc2c1Cl + Cl | chlorination of a saturated carbon | -21.0 | -20.2 |
| CNS(=O)(=O)c1c(F)c(CCl)c2c(S)nc(N)nc2c1Cl + O → CNS(=O)(=O)c1c(F)c(CO)c2c(S)nc(N)nc2c1Cl + Cl | exchange of chlorine for hydroxyl | 5.3 | 5.6 |
| CNS(=O)(=O)c1nnc([Si](C)(C)C)s1 + ClCl → C[Si](C)(C)c1nnc(S(=O)(=O)NCCl)s1 + Cl | chlorination of a saturated carbon | -26.3 | -25.6 |
| CNS(=O)(=O)c1nnc([Si](C)(C)C)s1 + ClCl → CNS(=O)(=O)c1nnc([Si](C)(C)CCl)s1 + Cl | chlorination of a saturated carbon | -24.7 | -24.0 |
| CNS(=O)(=O)c1noc(C(C(N)=O)[N+](=O)[O-])c1NN + O → CNS(=O)(=O)c1noc(C(C(=O)O)[N+](=O)[O-])c1NN + N | hydrolysis of the C(=O)-N bond | 4.1 | 3.4 |
| CNS(=O)(=O)c1noc(C(C(N)=O)[N+](=O)[O-])c1NN + ClCl → NNc1c(S(=O)(=O)NCCl)noc1C(C(N)=O)[N+](=O)[O-] + Cl | chlorination of a saturated carbon | -25.1 | -25.1 |
| CNS(=O)(=O)c1noc(C(C(N)=O)[N+](=O)[O-])c1NN + 3 [H][H] → CNS(=O)(=O)c1noc(C(N)C(N)=O)c1NN + 2 O | reduction of the nitro group with hydrogen | -110.8 | -107.8 |
| CNS(=O)(=O)c1noc(C(C(N)=O)[N+](=O)[O-])c1NN + C → CC(N)=O + CNS(=O)(=O)c1noc(C[N+](=O)[O-])c1NN | exchange of groups with methane | -0.5 | -5.1 |